# Computed bond dissociation enthalpies (isolated molecules, 298.15 K, some bonds left out, machine-learned potential, ±0.6 kcal/mol)

## CN(C)c1cc(C=O)no1

| bond | radicals formed | bond dissociation enthalpy (kcal/mol) |
| --- | --- | --- |
| C-N | methyl radical ([CH3]) + C[N]c1cc(C=O)no1 | 70.2 |
| C-H | [CH2]N(C)c1cc(C=O)no1 + hydrogen atom ([H]) | 92.6 |
| C-H | CN(C)c1cc([C]=O)no1 + hydrogen atom ([H]) | 92.8 |
| C-C | CN(C)c1c[c]no1 + formyl radical ([CH]=O) | 100.6 |
| C-N | C[N]C + O=Cc1c[c]on1 | 107.3 |
| C-H | CN(C)c1[c]c(C=O)no1 + hydrogen atom ([H]) | 122.8 |

## CC(=O)c1ccccc1C(=O)c1cccc(C(=O)NC2CCC2)c1

| bond | radicals formed | bond dissociation enthalpy (kcal/mol) |
| --- | --- | --- |
| C-C | methyl radical ([CH3]) + O=[C]c1ccccc1C(=O)c1cccc(C(=O)NC2CCC2)c1 | 86.2 |
| C-H | [CH2]C(=O)c1ccccc1C(=O)c1cccc(C(=O)NC2CCC2)c1 + hydrogen atom ([H]) | 93.4 |
| C-C | CC(=O)c1[c]cccc1 + O=[C]c1cccc(C(=O)NC2CCC2)c1 | 94.9 |
| C-H | CC(=O)c1ccccc1C(=O)c1cccc(C(=O)N[C]2CCC2)c1 + hydrogen atom ([H]) | 95.0 |
| C-C | acetyl radical (C[C]=O) + O=C(NC1CCC1)c1cccc(C(=O)c2[c]cccc2)c1 | 95.4 |
| C-N | CC(=O)c1ccccc1C(=O)c1cccc([C]=O)c1 + [NH]C1CCC1 | 97.0 |
| C-N | CC(=O)c1ccccc1C(=O)c1cccc(C([NH])=O)c1 + [CH]1CCC1 | 99.0 |
| C-H | CC(=O)c1ccccc1C(=O)c1cccc(C(=O)NC2[CH]CC2)c1 + hydrogen atom ([H]) | 100.0 |
| C-H | CC(=O)c1ccccc1C(=O)c1cccc(C(=O)NC2C[CH]C2)c1 + hydrogen atom ([H]) | 100.8 |
| C-C | CC(=O)c1ccccc1C(=O)c1c[c]ccc1 + O=[C]NC1CCC1 | 102.5 |
| N-H | CC(=O)c1ccccc1C(=O)c1cccc(C(=O)[N]C2CCC2)c1 + hydrogen atom ([H]) | 105.9 |
| C-H | CC(=O)c1ccccc1C(=O)c1cc[c]c(C(=O)NC2CCC2)c1 + hydrogen atom ([H]) | 111.2 |
| C-H | CC(=O)c1[c]cccc1C(=O)c1cccc(C(=O)NC2CCC2)c1 + hydrogen atom ([H]) | 111.9 |
| C-H | CC(=O)c1ccccc1C(=O)c1[c]c(C(=O)NC2CCC2)ccc1 + hydrogen atom ([H]) | 112.1 |
| C-H | CC(=O)c1ccccc1C(=O)c1c[c]cc(C(=O)NC2CCC2)c1 + hydrogen atom ([H]) | 112.8 |
| C-H | CC(=O)c1cc[c]cc1C(=O)c1cccc(C(=O)NC2CCC2)c1 + hydrogen atom ([H]) | 112.9 |
| C-H | CC(=O)c1c[c]ccc1C(=O)c1cccc(C(=O)NC2CCC2)c1 + hydrogen atom ([H]) | 112.9 |
| C-H | CC(=O)c1ccccc1C(=O)c1[c]ccc(C(=O)NC2CCC2)c1 + hydrogen atom ([H]) | 113.2 |
| C-H | CC(=O)c1ccc[c]c1C(=O)c1cccc(C(=O)NC2CCC2)c1 + hydrogen atom ([H]) | 114.1 |

## CS(=O)N1CC1

| bond | radicals formed | bond dissociation enthalpy (kcal/mol) |
| --- | --- | --- |
| N-S | C[S]=O + C1C[N]1 | 52.5 |
| C-S | methyl radical ([CH3]) + O=[S]N1CC1 | 56.1 |
| C-H | [CH2]S(=O)N1CC1 + hydrogen atom ([H]) | 103.1 |
| C-H | CS(=O)N1[CH]C1 + hydrogen atom ([H]) | 105.9 |

## NCC1CC(Cc2ccccc2)C(=O)O1

| bond | radicals formed | bond dissociation enthalpy (kcal/mol) |
| --- | --- | --- |
| C-C | NCC1C[CH]C(=O)O1 + benzyl radical ([CH2]c1ccccc1) | 73.4 |
| C-C | [CH2]N + O=C1O[CH]CC1Cc1ccccc1 | 83.9 |
| C-N | amino radical ([NH2]) + [CH2]C1CC(Cc2ccccc2)C(=O)O1 | 88.1 |
| C-H | NCC1C[C](Cc2ccccc2)C(=O)O1 + hydrogen atom ([H]) | 90.9 |
| C-H | NCC1CC([CH]c2ccccc2)C(=O)O1 + hydrogen atom ([H]) | 91.4 |
| C-H | N[CH]C1CC(Cc2ccccc2)C(=O)O1 + hydrogen atom ([H]) | 92.1 |
| C-H | NC[C]1CC(Cc2ccccc2)C(=O)O1 + hydrogen atom ([H]) | 96.2 |
| C-H | NCC1[CH]C(Cc2ccccc2)C(=O)O1 + hydrogen atom ([H]) | 97.8 |
| N-H | [NH]CC1CC(Cc2ccccc2)C(=O)O1 + hydrogen atom ([H]) | 101.3 |
| C-C | [CH2]C1CC(CN)OC1=O + phenyl radical ([c]1ccccc1) | 104.7 |
| C-H | NCC1CC(Cc2[c]cccc2)C(=O)O1 + hydrogen atom ([H]) | 112.4 |
| C-H | NCC1CC(Cc2c[c]ccc2)C(=O)O1 + hydrogen atom ([H]) | 112.6 |
| C-H | NCC1CC(Cc2cc[c]cc2)C(=O)O1 + hydrogen atom ([H]) | 113.0 |